Reaction energies, computed (isolated molecules, 298.15 K, ±0.6 kcal/mol)

reaction: heat of reaction (kcal/mol) | Gibbs energy of reaction (kcal/mol)
C=CC(O)C=CC=O + water, O = O=CC=CC(O)CCO: -11.4 | 0.4
O=CC=CC(O)C(O)Cl + hydrogen chloride, Cl = O=CC=CC(O)CO + chlorine, ClCl: 33.8 | 32.7
O=CC=CC(O)Cc1cccc(Cl)c1 + hydrogen chloride, Cl = O=CC=CC(O)Cc1ccccc1 + chlorine, ClCl: 28.5 | 28.0
C=CC(O)OC(F)(F)F + acetaldehyde, CC=O = O=CC=CC(O)OC(F)(F)F + methane, C: -5.1 | -2.9